Distorted molecules, calculated positions (Å) and forces (kcal/mol/Å, ±0.2). Atoms in the order of the SMILES, hydrogens last

## COC/C=C\[C@@H](C=O)c1ccco1

Energy above the relaxed shape: 37.3 kcal/mol

atom x y z Fx Fy Fz
C1 -0.113 0.964 3.343 98.3 17.6 -21.8
O2 -0.958 1.134 2.308 -39.4 -14.1 -69.9
C3 -1.666 -0.056 1.951 19.4 -24.9 67.1
C4 -0.897 -1.254 1.468 43.3 102.3 -62.9
C5 0.013 -1.117 0.484 6.7 -29.4 -6.8
C6 0.211 0.119 -0.349 12.1 22.8 16.4
C7 1.524 0.870 0.079 -53.1 13.4 -64.2
O8 2.270 0.503 0.886 53.1 -38.0 72.6
C9 0.234 -0.076 -1.816 54.2 -42.7 36.3
C10 -0.428 0.414 -2.859 1.2 -4.1 6.5
C11 0.140 -0.223 -3.961 3.9 -17.0 -100.0
C12 1.145 -1.084 -3.527 -61.8 51.0 -88.2
O13 1.280 -1.013 -2.270 -32.4 33.3 103.7
H14 0.358 1.994 3.403 -6.4 -32.8 18.7
H15 0.712 0.190 3.147 -18.9 25.4 -1.7
H16 -0.576 0.606 4.190 -30.1 -6.0 53.5
H17 -2.414 0.149 1.281 -38.5 25.8 -38.9
H18 -2.156 -0.356 2.881 -7.7 -4.3 0.1
H19 -0.930 -2.144 1.901 -11.0 -81.5 50.8
H20 0.676 -1.996 0.250 -18.1 23.5 1.5
H21 -0.585 0.852 -0.149 2.6 -4.7 -0.7
H22 1.805 1.765 -0.479 -13.0 11.4 -13.5
H23 -1.234 1.105 -2.786 -6.7 6.2 -3.8
H24 -0.193 -0.055 -5.069 19.3 -11.5 54.4
H25 1.744 -1.687 -4.131 22.9 -21.4 -9.5

Bond to hydrogen, length, relaxed length, force on H away from its neighbour:
C1–H14 1.134 1.084 -31.5
C1–H15 1.148 1.091 -30.4
C1–H16 1.030 1.095 59.6
C3–H17 1.025 1.091 58.7
C3–H18 1.093 1.096 4.7
C4–H19 0.990 1.084 95.8
C5–H20 1.126 1.082 -29.3
C6–H21 1.100 1.093 -5.1
C7–H22 1.091 1.104 12.9
C10–H23 1.064 1.076 8.8
C11–H24 1.169 1.075 -58.7
C12–H25 1.043 1.073 31.0

## CSC[C@@H](C#N)C=O

Energy above the relaxed shape: 12.7 kcal/mol

atom x y z Fx Fy Fz
C1 -0.338 2.480 -0.252 -10.5 -34.6 -22.7
S2 -0.592 1.153 -1.483 -3.4 -7.1 -3.4
C3 -0.791 -0.338 -0.412 -51.8 16.5 -40.7
C4 0.455 -1.087 -0.189 10.3 21.9 67.4
C5 1.359 -0.260 0.650 6.0 -17.5 -8.5
N6 2.102 0.309 1.328 -1.7 3.5 1.8
C7 0.234 -2.417 0.508 93.0 15.4 26.1
O8 -0.837 -2.836 0.682 -69.1 -37.7 8.2
H9 -0.305 3.388 -0.806 2.9 15.9 -7.6
H10 0.592 2.218 0.178 16.5 9.6 22.7
H11 -1.195 2.452 0.386 -4.0 4.8 15.8
H12 -1.473 -0.991 -1.022 9.4 14.7 18.7
H13 -1.306 0.004 0.484 1.7 -9.0 1.7
H14 0.912 -1.250 -1.089 32.9 -10.8 -55.8
H15 1.194 -2.907 0.997 -32.0 14.7 -24.0

Bond to hydrogen, length, relaxed length, force on H away from its neighbour:
C1–H9 1.064 1.088 17.6
C1–H10 1.058 1.086 21.4
C1–H11 1.069 1.087 12.5
C3–H12 1.124 1.087 -24.4
C3–H13 1.089 1.089 -2.2
C4–H14 1.022 1.095 65.5
C7–H15 1.184 1.102 -42.0

## CO/C(CCN)=N/CC1CCC1

Energy above the relaxed shape: 247.3 kcal/mol

atom x y z Fx Fy Fz
C1 3.361 0.643 -0.121 35.1 141.4 55.0
O2 2.700 -0.474 0.252 -59.4 31.3 -29.5
C3 1.292 -0.110 0.270 274.0 -577.4 113.2
C4 0.806 -1.835 0.606 -26.3 171.3 -192.1
C5 0.806 -2.203 1.843 129.8 -78.2 238.1
N6 0.135 -1.357 2.813 29.6 -27.5 66.8
N7 0.839 0.848 0.105 -222.5 417.1 -54.3
C8 -0.544 0.840 0.353 -116.7 -42.2 -51.7
C9 -1.323 1.429 -0.777 103.4 35.5 -152.8
C10 -2.762 1.505 -1.126 -59.6 -72.0 99.5
C11 -2.611 0.892 -2.474 -4.1 164.6 -19.4
C12 -1.313 0.519 -2.156 50.2 -97.3 125.0
H13 4.420 0.465 -0.101 7.7 -3.8 -13.2
H14 3.244 1.547 0.789 8.8 -53.9 -40.8
H15 3.013 1.405 -0.923 5.9 -54.1 8.5
H16 1.239 -2.215 -0.242 45.1 -42.5 -23.0
H17 -0.139 -1.683 0.253 -76.0 -1.6 -16.3
H18 2.226 -2.302 2.199 -74.4 6.4 -18.1
H19 0.600 -3.253 2.098 -9.6 7.6 -11.5
H20 0.513 -0.363 2.789 -7.3 -43.3 7.8
H21 0.462 -1.910 3.791 -30.9 63.9 -70.9
H22 -0.975 1.452 0.984 -0.1 89.6 110.0
H23 -1.284 -0.020 0.716 62.4 0.9 -21.6
H24 -0.692 2.362 -1.152 -34.4 -28.3 23.0
H25 -3.323 2.363 -0.846 -13.3 17.4 -4.9
H26 -3.143 0.626 -0.422 -2.8 34.6 -25.7
H27 -3.308 0.456 -2.995 -87.6 -89.0 -40.6
H28 -2.559 1.744 -3.193 10.2 7.4 8.6
H29 -0.536 0.528 -2.804 53.8 4.2 -47.3
H30 -1.368 -0.510 -1.649 9.0 17.7 -21.9

Bond to hydrogen, length, relaxed length, force on H away from its neighbour:
C1–H13 1.074 1.085 8.0
C1–H14 1.288 1.089 -67.5
C1–H15 1.160 1.088 -43.2
C4–H16 1.025 1.089 53.8
C4–H17 1.020 1.086 75.8
C5–H18 1.467 1.095 -76.8
C5–H19 1.100 1.089 -8.1
N6–H20 1.064 1.014 -43.2
N6–H21 1.170 1.010 -98.1
C8–H22 0.979 1.093 127.0
C8–H23 1.191 1.094 -46.0
C9–H24 1.187 1.091 -47.8
C10–H25 1.063 1.087 19.8
C10–H26 1.189 1.090 -39.9
C11–H27 0.973 1.088 124.3
C11–H28 1.116 1.088 0.6
C12–H29 1.012 1.087 71.6
C12–H30 1.148 1.091 -26.0